## Computed geometry (gas phase, Å, at the energy minimum)

24
C9H14O
H -0.28 -3.83 2.96
H 2.91 -1.40 1.60
H 0.72 -0.20 -2.30
H -2.29 1.45 0.31
H -0.80 0.45 -2.94
C 0.33 -3.03 2.63
H -0.07 2.64 0.04
C 1.89 -1.05 1.78
H -2.51 1.45 -1.45
C -2.08 0.89 -0.61
H 1.15 1.99 -1.06
O 2.22 -0.11 -0.37
C -0.07 -0.09 0.40
C 1.41 -0.39 0.48
C -0.35 -0.08 -2.10
C 1.04 -2.13 2.26
C 0.08 2.08 -0.88
C -0.58 0.70 -0.80
H 1.94 -0.26 2.54
H -0.35 2.65 -1.70
H -0.33 0.43 1.33
H -2.60 -0.07 -0.54
H -0.81 -1.06 -2.04
H -0.58 -1.05 0.47
SMILES: C#CCC(=O)CC(C)(C)C